Bond dissociation enthalpies (calculated, isolated molecules, 298.15 K, some bonds left out, ±0.02 eV)

NCC=CC(=O)CN

bond: radicals formed; bond dissociation enthalpy (eV)
C-N: amino radical, [NH2] + [CH2]C=CC(=O)CN; 2.967
C-C: [CH2]N + [CH]=CC(=O)CN; 4.076
C-C: [CH]=CCN + NC[C]=O; 4.190
C-C: NCC=C[C]=O + [CH2]N; 3.328
C-N: [CH2]C(=O)C=CCN + amino radical, [NH2]; 3.489
N-H: [NH]CC=CC(=O)CN + hydrogen atom, [H]; 4.373
C-H: N[CH]C=CC(=O)CN + hydrogen atom, [H]; 3.145
C-H: NC[C]=CC(=O)CN + hydrogen atom, [H]; 4.651
C-H: NCC=[C]C(=O)CN + hydrogen atom, [H]; 4.764
C-H: N[CH]C(=O)C=CCN + hydrogen atom, [H]; 3.259
N-H: [NH]CC(=O)C=CCN + hydrogen atom, [H]; 4.340

NCC=CC(=O)CO

C-N: amino radical, [NH2] + [CH2]C=CC(=O)CO; 2.973
C-C: [CH2]N + [CH]=CC(=O)CO; 4.113
C-C: [CH]=CCN + O=[C]CO; 4.345
C-C: NCC=C[C]=O + [CH2]O; 3.574
C-O: [CH2]C(=O)C=CCN + hydroxyl radical, [OH]; 3.921
N-H: [NH]CC=CC(=O)CO + hydrogen atom, [H]; 4.345
C-H: N[CH]C=CC(=O)CO + hydrogen atom, [H]; 3.125
C-H: NC[C]=CC(=O)CO + hydrogen atom, [H]; 4.674
C-H: NCC=[C]C(=O)CO + hydrogen atom, [H]; 4.770
C-H: NCC=CC(=O)[CH]O + hydrogen atom, [H]; 3.471
O-H: NCC=CC(=O)C[O] + hydrogen atom, [H]; 4.699

NCC=CC(=O)C[N+](=O)[O-]

C-N: amino radical, [NH2] + [CH2]C=CC(=O)C[N+](=O)[O-]; 2.932
C-C: [CH2]N + [CH]=CC(=O)C[N+](=O)[O-]; 4.103
C-C: [CH]=CCN + O=[C]C[N+](=O)[O-]; 4.281
C-C: NCC=C[C]=O + [CH2][N+](=O)[O-]; 3.445
N-H: [NH]CC=CC(=O)C[N+](=O)[O-] + hydrogen atom, [H]; 4.363
C-H: N[CH]C=CC(=O)C[N+](=O)[O-] + hydrogen atom, [H]; 3.030
C-H: NC[C]=CC(=O)C[N+](=O)[O-] + hydrogen atom, [H]; 4.658
C-H: NCC=[C]C(=O)C[N+](=O)[O-] + hydrogen atom, [H]; 4.643
C-H: NCC=CC(=O)[CH][N+](=O)[O-] + hydrogen atom, [H]; 4.230
C-N: [CH2]C(=O)C=CCN + O=[N+][O-]; 2.216

NCCC(=O)C=CCBr

C-N: amino radical, [NH2] + [CH2]CC(=O)C=CCBr; 3.776
C-C: [CH2]N + [CH2]C(=O)C=CCBr; 3.382
C-C: [CH2]CN + O=[C]C=CCBr; 3.722
C-C: NCC[C]=O + [CH]=CCBr; 4.207
C-C: [CH]=CC(=O)CCN + [CH2]Br; 4.357
C-Br: [CH2]C=CC(=O)CCN + bromine atom, [Br]; 2.310
N-H: [NH]CCC(=O)C=CCBr + hydrogen atom, [H]; 4.402
C-H: N[CH]CC(=O)C=CCBr + hydrogen atom, [H]; 4.011
C-H: NC[CH]C(=O)C=CCBr + hydrogen atom, [H]; 4.042
C-H: NCCC(=O)[C]=CCBr + hydrogen atom, [H]; 4.774
C-H: NCCC(=O)C=[C]CBr + hydrogen atom, [H]; 4.713
C-H: NCCC(=O)C=C[CH]Br + hydrogen atom, [H]; 3.570

NCCC(=O)C=CCC(=O)O

C-N: amino radical, [NH2] + [CH2]CC(=O)C=CCC(=O)O; 3.779
C-C: [CH2]N + [CH2]C(=O)C=CCC(=O)O; 3.391
C-C: [CH2]CN + O=[C]C=CCC(=O)O; 3.718
C-C: NCC[C]=O + [CH]=CCC(=O)O; 4.212
C-C: [CH]=CC(=O)CCN + [CH2]C(=O)O; 4.201
C-C: [CH2]C=CC(=O)CCN + O=[C]O; 3.264
C-O: NCCC(=O)C=CC[C]=O + hydroxyl radical, [OH]; 4.747
N-H: [NH]CCC(=O)C=CCC(=O)O + hydrogen atom, [H]; 4.400
C-H: N[CH]CC(=O)C=CCC(=O)O + hydrogen atom, [H]; 4.012
C-H: NC[CH]C(=O)C=CCC(=O)O + hydrogen atom, [H]; 4.072
C-H: NCCC(=O)[C]=CCC(=O)O + hydrogen atom, [H]; 4.779
C-H: NCCC(=O)C=[C]CC(=O)O + hydrogen atom, [H]; 4.687
C-H: NCCC(=O)C=C[CH]C(=O)O + hydrogen atom, [H]; 3.545
O-H: NCCC(=O)C=CCC([O])=O + hydrogen atom, [H]; 4.792

NCCC(=O)C=CCC(F)(F)F

C-N: amino radical, [NH2] + [CH2]CC(=O)C=CCC(F)(F)F; 3.777
C-C: [CH2]N + [CH2]C(=O)C=CCC(F)(F)F; 3.380
C-C: [CH2]CN + O=[C]C=CCC(F)(F)F; 3.723
C-C: NCC[C]=O + [CH]=CCC(F)(F)F; 4.193
C-C: [CH]=CC(=O)CCN + [CH2]C(F)(F)F; 4.474
C-C: [CH2]C=CC(=O)CCN + F[C](F)F; 3.606
C-F: NCCC(=O)C=CC[C](F)F + fluorine atom, [F]; 5.533
N-H: [NH]CCC(=O)C=CCC(F)(F)F + hydrogen atom, [H]; 4.405
C-H: N[CH]CC(=O)C=CCC(F)(F)F + hydrogen atom, [H]; 4.009
C-H: NC[CH]C(=O)C=CCC(F)(F)F + hydrogen atom, [H]; 4.072
C-H: NCCC(=O)[C]=CCC(F)(F)F + hydrogen atom, [H]; 4.766
C-H: NCCC(=O)C=[C]CC(F)(F)F + hydrogen atom, [H]; 4.730
C-H: NCCC(=O)C=C[CH]C(F)(F)F + hydrogen atom, [H]; 3.715

NCCC(=O)C=CCC(N)=O

C-N: amino radical, [NH2] + [CH2]CC(=O)C=CCC(N)=O; 3.757
C-C: [CH2]N + [CH2]C(=O)C=CCC(N)=O; 3.364
C-C: [CH2]CN + NC(=O)CC=C[C]=O; 3.783
C-C: NCC[C]=O + [CH]=CCC(N)=O; 4.288
C-C: [CH]=CC(=O)CCN + [CH2]C(N)=O; 4.305
C-C: [CH2]C=CC(=O)CCN + N[C]=O; 3.109
C-N: NCCC(=O)C=CC[C]=O + amino radical, [NH2]; 4.365
N-H: [NH]CCC(=O)C=CCC(N)=O + hydrogen atom, [H]; 4.378
C-H: N[CH]CC(=O)C=CCC(N)=O + hydrogen atom, [H]; 3.997
C-H: NC[CH]C(=O)C=CCC(N)=O + hydrogen atom, [H]; 4.059
C-H: NCCC(=O)[C]=CCC(N)=O + hydrogen atom, [H]; 4.714
C-H: NCCC(=O)C=[C]CC(N)=O + hydrogen atom, [H]; 4.652
N-H: [NH]C(=O)CC=CC(=O)CCN + hydrogen atom, [H]; 4.946

NCCC(=O)C=CCC1CC1

C-N: amino radical, [NH2] + [CH2]CC(=O)C=CCC1CC1; 3.772
C-C: [CH2]N + [CH2]C(=O)C=CCC1CC1; 3.377
C-C: [CH2]CN + O=[C]C=CCC1CC1; 3.678
C-C: NCC[C]=O + [CH]=CCC1CC1; 4.227
C-C: [CH]=CC(=O)CCN + [CH2]C1CC1; 4.281
C-C: [CH2]C=CC(=O)CCN + [CH]1CC1; 3.555
N-H: [NH]CCC(=O)C=CCC1CC1 + hydrogen atom, [H]; 4.389
C-H: N[CH]CC(=O)C=CCC1CC1 + hydrogen atom, [H]; 4.006
C-H: NC[CH]C(=O)C=CCC1CC1 + hydrogen atom, [H]; 4.055
C-H: NCCC(=O)[C]=CCC1CC1 + hydrogen atom, [H]; 4.747
C-H: NCCC(=O)C=[C]CC1CC1 + hydrogen atom, [H]; 4.681
C-H: NCCC(=O)C=C[CH]C1CC1 + hydrogen atom, [H]; 3.548
C-H: NCCC(=O)C=CC[C]1CC1 + hydrogen atom, [H]; 4.632
C-H: NCCC(=O)C=CCC1[CH]C1 + hydrogen atom, [H]; 4.728